**Isomers of C4H7NO3S (calculated, isolated molecules, 298.15 K, from a machine-learned potential, ±1.7 kJ/mol)**

isomer: relative enthalpy (kJ/mol)
O=CCOC(=O)NCS: 0
C=CN(C(=O)O)[S@](C)=O: 71
CS(=O)(=O)C1=NCCO1: 124
CSCC(=O)O/N=C\O: 142
C[S@](=O)/C(CC=O)=N\O: 269
O=[N+]([O-])[C@H]1OCCCS1: 305